## Calculated heats of reaction (isolated molecules, 298.15 K, ±0.02 to 0.05 eV)

reaction	heat of reaction (eV)
N#CC1CCN(O)C(=O)C1 + C (methane) ⇌ C#N (hydrogen cyanide) + CC1CCN(O)C(=O)C1	0.274
N#CC1CCN(O)C(=O)C1 + O (water) ⇌ NC(=O)C1CCN(O)C(=O)C1	-0.827
N#CC1CCN(O)C(=O)C1 + ClCl (chlorine) ⇌ N#CC1CCN(O)C(=O)C1Cl + Cl (hydrogen chloride)	-1.091
N#CC1CCN(O)C(=O)C1 + ClCl (chlorine) ⇌ N#CC1(Cl)CCN(O)C(=O)C1 + Cl (hydrogen chloride)	-1.119
O=C1CC(CO)CN1Br + ClCl (chlorine) ⇌ O=C1CC(Cl)(CO)CN1Br + Cl (hydrogen chloride)	-1.343
O=C1CC(CO)CN1Br ⇌ O=CC1CC(=O)N(Br)C1 + [H][H] (hydrogen)	0.828
O=C1CC(CO)CN1Br + C (methane) ⇌ CC1CC(=O)N(Br)C1 + CO (methanol)	0.244
O=C1CC(CO)CN1Br ⇌ C=C1CC(=O)N(Br)C1 + O (water)	0.391
COP(=O)(OC)OCCN + O (water) ⇌ CO (methanol) + COP(=O)(O)OCCN	-0.043
COP(=O)(OC)OCCN + O (water) ⇌ COP(=O)(O)OC + NCCO (ethanolamine)	0.080
COP(=O)(OC)OCCN + ClCl (chlorine) ⇌ COP(=O)(OC)OC(Cl)CN + Cl (hydrogen chloride)	-1.374
COP(=O)(OC)OCCN + C (methane) ⇌ CCOP(=O)(OC)OC + CN (methylamine)	0.226
CC1CCC(C(N)=O)C1 + O (water) ⇌ CC1CCC(C(=O)O)C1 + N (ammonia)	0.026
CC1CCC(C(N)=O)C1 + ClCl (chlorine) ⇌ CC1CCC(Cl)(C(N)=O)C1 + Cl (hydrogen chloride)	-1.398
CC1CCC(C(N)=O)C1 + C (methane) ⇌ CC1CCC(C)C1 + NC=O (formamide)	0.385
CC1CCC(C(N)=O)C1 + ClCl (chlorine) ⇌ CC1CC(Cl)C(C(N)=O)C1 + Cl (hydrogen chloride)	-1.398
COC1CCC(O)C1C#Cc1cc([N+](=O)[O-])ccc1Cl + [H][H] (hydrogen) ⇌ COC1CCC(O)C1C=Cc1cc([N+](=O)[O-])ccc1Cl	-1.650
COC1CCC(O)C1C#Cc1cc([N+](=O)[O-])ccc1Cl + ClCl (chlorine) ⇌ COC1CCC(O)C1C#Cc1cc([N+](=O)[O-])cc(Cl)c1Cl + Cl (hydrogen chloride)	-1.090
COC1CCC(O)C1C#Cc1cc([N+](=O)[O-])ccc1Cl ⇌ COC1CCC(=O)C1C#Cc1cc([N+](=O)[O-])ccc1Cl + [H][H] (hydrogen)	0.689
COC1CCC(O)C1C#Cc1cc([N+](=O)[O-])ccc1Cl + C (methane) ⇌ C#Cc1cc([N+](=O)[O-])ccc1Cl + COC1CCC(O)C1C	0.393
CN(C)COCC(C)(C)C + ClCl (chlorine) ⇌ CN(CCl)COCC(C)(C)C + Cl (hydrogen chloride)	-1.469
CN(C)COCC(C)(C)C + ClCl (chlorine) ⇌ CN(C)COCC(C)(C)CCl + Cl (hydrogen chloride)	-1.277
CN(C)COCC(C)(C)C + C (methane) ⇌ CC(C)(C)C (neopentane) + COCN(C)C	0.254
CC(C)CC(C)CN + ClCl (chlorine) ⇌ CC(CN)CC(C)(C)Cl + Cl (hydrogen chloride)	-1.403
CC(C)CC(C)CN + C (methane) ⇌ CC (ethane) + CC(C)CCCN	0.174
CC(C)CC(C)CN + ClCl (chlorine) ⇌ CC(C)CC(C)(Cl)CN + Cl (hydrogen chloride)	-1.406
CC(C)CC(C)CN + C (methane) ⇌ CCCC(C)C + CCN (ethylamine)	0.173
SN1C=CNC=C1 + BrBr (bromine) ⇌ SN1C=CNC(Br)C1Br	-1.445
SN1C=CNC=C1 + O (water) ⇌ OC1CN(S)C=CN1	-0.612
SN1C=CNC=C1 + O (water) ⇌ OC1CNC=CN1S	-0.620
SN1C=CNC=C1 + Cl (hydrogen chloride) ⇌ SN1C=CNC(Cl)C1	-0.647